## Calculated electron affinities of radicals (gas phase, 298.15 K, from a machine-learned potential, ±0.6 kcal/mol)

radical: anion | electron affinity (kcal/mol)
CCC[N]C(=O)OCCc1ccccc1: CCC[N-]C(=O)OCCc1ccccc1 | 64.4